Calculated forces (±0.009 eV/Å), one bond to hydrogen stretched or pressed. Atoms in the order of the SMILES, hydrogens last

molecule                      bond    relaxed length (Å)  length (Å)  force on H, away from its neighbour (eV/Å)  energy above the relaxed shape (eV)
C[C@@H](CCN)OS(C)(=O)=O       C8–H23  1.086               1.305       -4.113                                      0.547
O=C(O)C/C=C/[C@@H]1C[C@@H]1F  C8–H18  1.078               0.948       6.724                                       0.383
O=C(/C=C\C1CC1)OCO            C9–H19  1.089               1.003       3.665                                       0.145
CC[C@@H](CC(F)F)OC(C)=O       C3–H17  1.090               0.959       6.353                                       0.365